**Calculated conformers (gas phase, atoms numbered as in the SMILES, hydrogens last, ±0.4 kJ/mol)**

**Nc1ccc(C=O)s1**

conformer: shape | energy above the lowest (kJ/mol)
- 1: H9-N1-C2-C3 -156°; C4-C5-C6-O7 180° | 0.0
- 2: H9-N1-C2-C3 153°; C4-C5-C6-O7 0° | 8.1

13
Nc1ccc(C=O)s1 conformer 1, 0.0 kJ/mol
N -1.544 -1.153 1.845
C -0.730 -0.607 0.870
C 0.173 -1.269 0.069
C 0.886 -0.381 -0.764
C 0.525 0.933 -0.594
C 1.047 2.087 -1.291
O 0.686 3.232 -1.099
S -0.706 1.096 0.610
H -2.375 -0.629 2.058
H -1.738 -2.132 1.717
H 0.311 -2.339 0.090
H 1.641 -0.686 -1.474
H 1.824 1.850 -2.038

13
Nc1ccc(C=O)s1 conformer 2, 8.1 kJ/mol
N -0.277 0.629 2.588
C -0.094 0.266 1.263
C 0.596 -0.822 0.778
C 0.511 -0.929 -0.625
C -0.236 0.067 -1.202
C -0.518 0.276 -2.612
O -0.109 -0.449 -3.496
S -0.855 1.150 0.002
H -0.413 1.613 2.746
H 0.421 0.250 3.207
H 1.137 -1.506 1.414
H 0.979 -1.701 -1.216
H -1.143 1.156 -2.849

**Nc1ccc(CO)s1**

- 1: H9-N1-C2-C3 -20°; C4-C5-C6-O7 115°; C5-C6-O7-H15 -50° | 0.0
- 2: H9-N1-C2-C3 -140°; C4-C5-C6-O7 89°; C5-C6-O7-H15 46° | 3.8
- 3: H9-N1-C2-C3 -10°; C4-C5-C6-O7 8°; C5-C6-O7-H15 -173° | 11.4

15
Nc1ccc(CO)s1 conformer 1, 0.0 kJ/mol
N -1.872 0.749 2.280
C -1.117 0.287 1.201
C -1.495 -0.568 0.205
C -0.418 -0.876 -0.676
C 0.753 -0.262 -0.348
C 2.061 -0.336 -1.058
O 2.477 0.908 -1.607
S 0.553 0.709 1.074
H -2.863 0.656 2.120
H -1.651 1.692 2.558
H -2.497 -0.957 0.105
H -0.508 -1.532 -1.530
H 2.864 -0.631 -0.385
H 1.976 -1.102 -1.834
H 1.737 1.265 -2.103

15
Nc1ccc(CO)s1 conformer 2, 3.8 kJ/mol
N -2.404 0.753 1.673
C -1.394 0.433 0.763
C -1.349 0.672 -0.581
C -0.198 0.101 -1.197
C 0.616 -0.562 -0.328
C 1.950 -1.177 -0.580
O 3.034 -0.272 -0.389
S -0.043 -0.514 1.275
H -2.058 1.075 2.563
H -3.054 1.423 1.293
H -2.107 1.233 -1.106
H 0.031 0.196 -2.248
H 2.086 -2.064 0.045
H 2.007 -1.489 -1.621
H 2.884 0.193 0.437

15
Nc1ccc(CO)s1 conformer 3, 11.4 kJ/mol
N 3.072 0.255 -0.712
C 1.704 0.268 -0.415
C 0.888 1.327 -0.155
C -0.435 0.926 0.209
C -0.603 -0.422 0.212
C -1.842 -1.201 0.514
O -2.913 -0.280 0.630
S 0.868 -1.234 -0.203
H 3.421 1.186 -0.881
H 3.304 -0.339 -1.493
H 1.213 2.354 -0.229
H -1.240 1.605 0.438
H -2.034 -1.922 -0.287
H -1.716 -1.762 1.445
H -3.686 -0.761 0.926

**O=C(O)c1ccc(CO)s1**

- 1: O1-C2-O3-H11 0°; O1-C2-C4-C5 0°; C6-C7-C8-O9 130°; C7-C8-O9-H16 -55° | 0.0
- 2: O1-C2-O3-H11 0°; O1-C2-C4-C5 -180°; C6-C7-C8-O9 132°; C7-C8-O9-H16 -56° | 0.1
- 3: O1-C2-O3-H11 0°; O1-C2-C4-C5 1°; C6-C7-C8-O9 -73°; C7-C8-O9-H16 -54° | 2.4
- 4: O1-C2-O3-H11 0°; O1-C2-C4-C5 179°; C6-C7-C8-O9 2°; C7-C8-O9-H16 -177° | 5.5
- 5: O1-C2-O3-H11 0°; O1-C2-C4-C5 0°; C6-C7-C8-O9 0°; C7-C8-O9-H16 -179° | 6.1

16
O=C(O)c1ccc(CO)s1 conformer 1, 0.0 kJ/mol
O -0.064 -1.958 3.126
C -0.666 -1.669 2.123
O -1.853 -2.219 1.793
C -0.207 -0.694 1.129
C 0.964 0.014 1.208
C 1.151 0.859 0.090
C 0.119 0.783 -0.811
C -0.024 1.543 -2.093
O -0.322 0.710 -3.200
S -1.084 -0.330 -0.303
H -2.066 -2.842 2.499
H 1.647 -0.095 2.036
H 2.007 1.501 -0.053
H -0.852 2.248 -2.034
H 0.893 2.115 -2.254
H 0.357 0.033 -3.254

16
O=C(O)c1ccc(CO)s1 conformer 2, 0.1 kJ/mol
O -1.244 -1.766 -2.752
C -1.641 -0.896 -2.018
O -2.884 -0.378 -2.098
C -0.852 -0.278 -0.951
C -1.228 0.706 -0.073
C -0.192 1.028 0.835
C 0.945 0.289 0.624
C 2.238 0.378 1.373
O 2.734 -0.886 1.776
S 0.756 -0.811 -0.679
H -3.316 -0.842 -2.826
H -2.206 1.159 -0.086
H -0.271 1.771 1.615
H 2.093 1.046 2.227
H 3.016 0.805 0.743
H 2.051 -1.324 2.289

16
O=C(O)c1ccc(CO)s1 conformer 3, 2.4 kJ/mol
O 2.001 -2.676 1.567
C 1.831 -1.486 1.494
O 2.614 -0.590 2.130
C 0.767 -0.844 0.718
C -0.184 -1.505 -0.019
C -1.088 -0.622 -0.647
C -0.814 0.697 -0.377
C -1.511 1.908 -0.917
O -1.210 2.149 -2.283
S 0.552 0.856 0.644
H 3.277 -1.103 2.608
H -0.212 -2.582 -0.084
H -1.907 -0.931 -1.279
H -1.273 2.781 -0.304
H -2.588 1.756 -0.878
H -0.256 2.192 -2.374

16
O=C(O)c1ccc(CO)s1 conformer 4, 5.5 kJ/mol
O 0.383 1.594 3.258
C -0.115 1.859 2.191
O -0.751 3.024 1.949
C -0.104 0.980 1.024
C -0.648 1.185 -0.217
C -0.432 0.090 -1.089
C 0.272 -0.920 -0.489
C 0.679 -2.224 -1.098
O 0.245 -2.224 -2.445
S 0.676 -0.548 1.136
H -0.703 3.523 2.774
H -1.179 2.087 -0.477
H -0.772 0.032 -2.109
H 0.224 -3.048 -0.541
H 1.766 -2.336 -1.037
H 0.461 -3.075 -2.828